**Proton affinities (computed, isolated molecules, 298.15 K, ±0.4 kcal/mol)**

**C=C(C)C(O)C=CCN**

| ion formed | atom | proton affinity (kcal/mol) |
| --- | --- | --- |
| C=C(C)C(O)C=CC[NH3+] | N | 221.7 |

**C=CC(O)B(O)O**

| ion formed | atom | proton affinity (kcal/mol) |
| --- | --- | --- |
| C=CC([OH2+])B(O)O | O | 194.5 |
| C=CC(O)B(O)[OH2+] | O | 186.0 |

**C=CC(O)Br**

| ion formed | atom | proton affinity (kcal/mol) |
| --- | --- | --- |
| C=CC([OH2+])Br | O | 177.0 |

**C=CC(O)C#CC**

| ion formed | atom | proton affinity (kcal/mol) |
| --- | --- | --- |
| C=CC([OH2+])C#CC | O | 193.1 |

**C=CC(O)C#N**

| ion formed | atom | proton affinity (kcal/mol) |
| --- | --- | --- |
| C=CC(O)C#[NH+] | N | 185.7 |
| C=CC([OH2+])C#N | O | 171.8 |

**C=CC(O)C(=C)C**

| ion formed | atom | proton affinity (kcal/mol) |
| --- | --- | --- |
| C=CC([OH2+])C(=C)C | O | 192.6 |